## Electron affinities of radicals, computed (gas phase, 298.15 K, from a machine-learned potential, ±2 kJ/mol)

radical: anion; electron affinity (kJ/mol)
NC([CH]C=O)CC(=O)O: NC([CH-]C=O)CC(=O)O; 256
NC([CH]C(=O)O)CC=O: NC([CH-]C(=O)O)CC=O; 218
NC(CC=O)CC([O])=O: NC(CC=O)CC(=O)[O-]; 361
[NH]C(CC=O)c1ccccc1: [NH-]C(CC=O)c1ccccc1; 151
NC([CH]C=O)c1ccccc1: NC([CH-]C=O)c1ccccc1; 211
NC(C[CH]C(=O)O)c1ccc(C(F)(F)F)cc1: NC(C[CH-]C(=O)O)c1ccc(C(F)(F)F)cc1; 214
NC(CCC([O])=O)c1ccc(C(F)(F)F)cc1: NC(CCC(=O)[O-])c1ccc(C(F)(F)F)cc1; 366
NC(CCC[O])C1CCC1: NC(CCC[O-])C1CCC1; 216
[NH]C(CCF)C(F)(F)F: [NH-]C(CCF)C(F)(F)F; 173
[NH]C(CCO)CC1CC1: [NH-]C(CCO)CC1CC1; 149
NC(CC[O])CC1CC1: NC(CC[O-])CC1CC1; 209
[NH]C(CCO)Cc1ccccc1: [NH-]C(CCO)Cc1ccccc1; 166
NC(CC[O])Cc1ccccc1: NC(CC[O-])Cc1ccccc1; 217
[NH]C(CCc1ccccc1)Cc1ccccc1: [NH-]C(CCc1ccccc1)Cc1ccccc1; 121